**Calculated reaction thermochemistry (gas phase, 298.15 K, from a machine-learned potential, ±0.7 kcal/mol)**

reaction: ΔH (kcal/mol), Gibbs energy of reaction (kcal/mol), log10 K
COC(=O)CC(C)CBr + ClCl (chlorine) ⇌ COC(=O)CC(C)(Cl)CBr + Cl (hydrogen chloride): -30.3, -29.3, 21.5
COC(=O)CC(C)CBr + ClCl (chlorine) ⇌ COC(=O)C(Cl)C(C)CBr + Cl (hydrogen chloride): -25.5, -24.8, 18.2
COC(=O)CC(C)CBr + O (water) ⇌ CC(CBr)CC(=O)O + CO (methanol): 5.0, 3.6, -2.7
COC(=O)CC(C)CBr ⇌ C=C(C)CC(=O)OC + Br (hydrogen bromide): 16.9, 5.6, -4.1
COC(=O)CC(C)CBr + Cl (hydrogen chloride) ⇌ COC(=O)CC(C)CCl + Br (hydrogen bromide): 2.2, 2.1, -1.5
COC(=O)CC(C)CBr + N (ammonia) ⇌ COC(=O)CC(C)CN + Br (hydrogen bromide): 5.7, 6.3, -4.6
COC(=O)CC(C)CBr + C (methane) ⇌ CC (ethane) + COC(=O)CCCBr: 4.3, 3.1, -2.3
COC(=O)CC(C)CBr + C (methane) ⇌ CC(C)CBr + COC(C)=O (methyl acetate): 3.1, -0.1, 0.1
COC(=O)CC(C)CC(C)(C)C + ClCl (chlorine) ⇌ COC(=O)CC(C)CC(C)(C)CCl + Cl (hydrogen chloride): -29.1, -28.3, 20.8
COC(=O)CC(C)CC(C)(C)C + O (water) ⇌ CC(CC(=O)O)CC(C)(C)C + CO (methanol): 5.1, 3.5, -2.5
COC(=O)CC(C)CC(C)(C)C + C (methane) ⇌ CC(C)C (isobutane) + CCC(C)CC(=O)OC: 3.1, 0.4, -0.3
COC(=O)CC(C)CC(C)(C)C + C (methane) ⇌ CCC(C)(C)C + CCCC(=O)OC: 2.7, -0.5, 0.4
COC(=O)CC(C)CC(C)(C)C + ClCl (chlorine) ⇌ CC(CC(=O)OCCl)CC(C)(C)C + Cl (hydrogen chloride): -28.3, -27.3, 20.0
COC(=O)CC(C)CC(F)(F)F + O (water) ⇌ CC(CC(=O)O)CC(F)(F)F + CO (methanol): 5.0, 3.7, -2.7
COC(=O)CC(C)CC(F)(F)F + C (methane) ⇌ CC(C)CC(F)(F)F + COC(C)=O (methyl acetate): 2.4, -1.0, 0.8
COC(=O)CC(C)CC(F)(F)F + ClCl (chlorine) ⇌ COC(=O)CC(C)(Cl)CC(F)(F)F + Cl (hydrogen chloride): -29.3, -28.2, 20.6
COC(=O)CC(C)CC(F)(F)F + ClCl (chlorine) ⇌ COC(=O)CC(C)C(Cl)C(F)(F)F + Cl (hydrogen chloride): -24.8, -24.5, 17.9
COC(=O)CC(C)CC1CC1 + [H][H] (hydrogen) ⇌ CCCCC(C)CC(=O)OC: -35.6, -28.1, 20.6
COC(=O)CC(C)CC1CC1 + ClCl (chlorine) ⇌ COC(=O)CC(C)C(Cl)C1CC1 + Cl (hydrogen chloride): -31.5, -30.8, 22.6
COC(=O)CC(C)CC1CC1 + O (water) ⇌ CC(CC(=O)O)CC1CC1 + CO (methanol): 4.8, 3.5, -2.6
COC(=O)CC(C)CC1CC1 + ClCl (chlorine) ⇌ COC(=O)CC(CCl)CC1CC1 + Cl (hydrogen chloride): -29.2, -28.5, 20.9
COC(=O)CC(C)CC1CC1 + [H][H] (hydrogen) ⇌ COC(=O)CC(C)CC(C)C: -37.1, -29.1, 21.3
COC(=O)CC(C)CC1CC1 + C (methane) ⇌ CCC(=O)OC + CCCC1CC1: 4.3, 1.3, -1.0